## Proton affinities of OCc1nc(Cl)c[nH]1 (calculated, isolated molecules, 298.15 K, ±0.5 kcal/mol)

ion formed: atom, proton affinity (kcal/mol)
OCc1[nH]cc(Cl)[nH+]1: N, 223.3